# Proton affinities (computed, isolated molecules, 298.15 K, machine-learned potential, ±1.9 kJ/mol)

## C=CC(C)(N)C#N

| ion formed | atom | proton affinity (kJ/mol) |
| --- | --- | --- |
| C=CC(C)([NH3+])C#N | N | 862 |
| C=CC(C)(N)C#[NH+] | N | 805 |

## C=CCC(C)(N)C#N

| ion formed | atom | proton affinity (kJ/mol) |
| --- | --- | --- |
| C=CCC(C)([NH3+])C#N | N | 872 |
| C=CCC(C)(N)C#[NH+] | N | 809 |

## CC#CC(C)(N)C#N

| ion formed | atom | proton affinity (kJ/mol) |
| --- | --- | --- |
| CC#CC(C)([NH3+])C#N | N | 865 |
| CC#CC(C)(N)C#[NH+] | N | 810 |